## Tautomeric equilibria (calculated, gas phase, 298.15 K, from a machine-learned potential, ±3 kJ/mol)

{"tautomer_a": "CC(=O)OCC(=O)OC(C)Cc1ccco1", "tautomer_b": "C=C(O)OCC(=O)OC(C)Cc1ccco1", "delta_h_a_to_b_kj_per_mol": 113.6, "delta_g_a_to_b_kj_per_mol": 115.4, "b_at_equilibrium": "<1"}
{"tautomer_a": "CC(=O)OCC(=O)OC(C)Cc1ccco1", "tautomer_b": "CC(=O)OC=C(O)OC(C)Cc1ccco1", "delta_h_a_to_b_kj_per_mol": 115.7, "delta_g_a_to_b_kj_per_mol": 114.8, "b_at_equilibrium": "<1"}
{"tautomer_a": "CC(=O)OCC(=O)OC(C)Cc1ccco1", "tautomer_b": "C=C(O)OC=C(O)OC(C)Cc1ccco1", "delta_h_a_to_b_kj_per_mol": 226.1, "delta_g_a_to_b_kj_per_mol": 227.0, "b_at_equilibrium": "<1"}
{"tautomer_a": "CC(=O)OCC(C)OC(=O)CC(C)(C)C", "tautomer_b": "C=C(O)OCC(C)OC(=O)CC(C)(C)C", "delta_h_a_to_b_kj_per_mol": 114.6, "delta_g_a_to_b_kj_per_mol": 114.2, "b_at_equilibrium": "<1"}
{"tautomer_a": "CC(=O)OCC(C)OC(=O)CC(C)(C)C", "tautomer_b": "CC(=O)OCC(C)OC(O)=CC(C)(C)C", "delta_h_a_to_b_kj_per_mol": 121.9, "delta_g_a_to_b_kj_per_mol": 117.8, "b_at_equilibrium": "<1"}
{"tautomer_a": "CC(=O)OCC(C)OC(=O)CC(C)(C)C", "tautomer_b": "C=C(O)OCC(C)OC(O)=CC(C)(C)C", "delta_h_a_to_b_kj_per_mol": 232.4, "delta_g_a_to_b_kj_per_mol": 230.7, "b_at_equilibrium": "<1"}